Calculated proton affinities (gas phase, 298.15 K, ±2 kJ/mol)

CCc1cc(Br)no1:

ion formed: atom; proton affinity (kJ/mol)
- CCc1cc(Br)[nH+]o1: N; 863.0

CCc1cc(CC)on1:

- CCc1cc(CC)o[nH+]1: N; 904.1

CCc1cc(CN)no1:

- CCc1cc(C[NH3+])no1: N; 924.6
- CCc1cc(CN)[nH+]o1: N; 923.2

CCc1cc(Cl)no1:

- CCc1cc(Cl)[nH+]o1: N; 858.0

CCc1cc(SC)no1:

- CCc1cc(SC)[nH+]o1: N; 895.4
- CCc1cc([SH+]C)no1: S; 802.6

CCc1ccno1:

- CCc1cc[nH+]o1: N; 874.4

CCc1ccon1:

- CCc1cco[nH+]1: N; 875.9

CN(C)c1cc(F)on1:

- CN(C)c1cc(F)o[nH+]1: N; 902.0
- C[NH+](C)c1cc(F)on1: N; 871.3